# Computed enthalpies of homolysis (gas phase, 298.15 K, from a machine-learned potential, ±2 kJ/mol)

## CC(C)(C)C1CCC2CCOCCC21

bond: radicals formed | enthalpy of homolysis (kJ/mol)
- C-C: tert-butyl radical, C[C](C)C + [CH]1CCC2CCOCCC12 | 343.3
- C-C: methyl radical, [CH3] + C[C](C)C1CCC2CCOCCC21 | 357.2
- C-H: CC(C)(C)C1CCC2CCO[CH]CC21 + hydrogen atom, [H] | 391.9
- C-H: CC(C)(C)C1CCC2CCOCC[C]21 + hydrogen atom, [H] | 392.5
- C-H: CC(C)(C)C1CCC2C[CH]OCCC21 + hydrogen atom, [H] | 393.3
- C-H: CC(C)(C)C1CC[C]2CCOCCC21 + hydrogen atom, [H] | 395.0
- C-H: CC(C)(C)[C]1CCC2CCOCCC12 + hydrogen atom, [H] | 397.5
- C-H: CC(C)(C)C1CCC2CCOC[CH]C21 + hydrogen atom, [H] | 400.0
- C-H: CC(C)(C)C1CCC2[CH]COCCC21 + hydrogen atom, [H] | 403.1
- C-H: CC(C)(C)C1[CH]CC2CCOCCC21 + hydrogen atom, [H] | 404.9
- C-H: CC(C)(C)C1C[CH]C2CCOCCC21 + hydrogen atom, [H] | 414.6
- C-H: [CH2]C(C)(C)C1CCC2CCOCCC21 + hydrogen atom, [H] | 427.1

## CC(=O)c1ccns1

- C-C: methyl radical, [CH3] + O=[C]c1ccns1 | 360.2
- C-H: [CH2]C(=O)c1ccns1 + hydrogen atom, [H] | 403.7
- C-C: acetyl radical, C[C]=O + [c]1ccns1 | 423.3
- C-H: CC(=O)c1c[c]ns1 + hydrogen atom, [H] | 465.3
- C-H: CC(=O)c1[c]cns1 + hydrogen atom, [H] | 486.2

## CC(C)c1cc(=O)[nH]c(=O)[nH]1

- C-C: methyl radical, [CH3] + C[CH]c1cc(=O)[nH]c(=O)[nH]1 | 320.1
- C-H: C[C](C)c1cc(=O)[nH]c(=O)[nH]1 + hydrogen atom, [H] | 359.9
- N-H: CC(C)C1=CC(=O)NC(=O)[N]1 + hydrogen atom, [H] | 419.7
- C-H: [CH2]C(C)c1cc(=O)[nH]c(=O)[nH]1 + hydrogen atom, [H] | 425.3
- C-C: isopropyl radical, C[CH]C + O=c1c[c][nH]c(=O)[nH]1 | 438.2
- C-H: CC(C)c1[c]c(=O)[nH]c(=O)[nH]1 + hydrogen atom, [H] | 497.5
- N-H: CC(C)C1=CC(=O)[N]C(=O)N1 + hydrogen atom, [H] | 510.3

## COC1CCC(C2CCC2)CC1

- C-O: methyl radical, [CH3] + [O]C1CCC(C2CCC2)CC1 | 348.4
- C-O: methoxy radical, C[O] + [CH]1CCC(C2CCC2)CC1 | 362.4
- C-C: COC1CC[CH]CC1 + [CH]1CCC1 | 378.8
- C-H: CO[C]1CCC(C2CCC2)CC1 + hydrogen atom, [H] | 398.0
- C-H: [CH2]OC1CCC(C2CCC2)CC1 + hydrogen atom, [H] | 399.1
- C-H: COC1CC[C](C2CCC2)CC1 + hydrogen atom, [H] | 408.5
- C-H: COC1CCC([C]2CCC2)CC1 + hydrogen atom, [H] | 413.4
- C-H: COC1C[CH]C(C2CCC2)CC1 + hydrogen atom, [H] | 414.6
- C-H: COC1[CH]CC(C2CCC2)CC1 + hydrogen atom, [H] | 416.9
- C-H: COC1CCC(C2C[CH]C2)CC1 + hydrogen atom, [H] | 418.5
- C-H: COC1CCC(C2[CH]CC2)CC1 + hydrogen atom, [H] | 420.0

## O=CC(CCc1ccccc1)C(=O)NCCl

- C-C: formyl radical, [CH]=O + O=C([CH]CCc1ccccc1)NCCl | 322.4
- C-Cl: [CH2]NC(=O)C(C=O)CCc1ccccc1 + chlorine atom, [Cl] | 327.3
- C-C: [CH2]C(C=O)C(=O)NCCl + benzyl radical, [CH2]c1ccccc1 | 331.6
- C-C: O=C[CH]CCc1ccccc1 + O=[C]NCCl | 334.5
- C-C: O=C[CH]C(=O)NCCl + [CH2]Cc1ccccc1 | 337.5
- C-H: O=C[C](CCc1ccccc1)C(=O)NCCl + hydrogen atom, [H] | 353.4
- C-H: O=CC(C[CH]c1ccccc1)C(=O)NCCl + hydrogen atom, [H] | 370.5
- C-H: O=[C]C(CCc1ccccc1)C(=O)NCCl + hydrogen atom, [H] | 377.9
- C-H: O=CC(CCc1ccccc1)C(=O)N[CH]Cl + hydrogen atom, [H] | 399.9
- C-N: [NH]C(=O)C(C=O)CCc1ccccc1 + [CH2]Cl | 403.2
- C-N: O=[C]C(C=O)CCc1ccccc1 + [NH]CCl | 413.2
- C-H: O=CC([CH]Cc1ccccc1)C(=O)NCCl + hydrogen atom, [H] | 415.5
- C-C: [CH2]CC(C=O)C(=O)NCCl + phenyl radical, [c]1ccccc1 | 436.8
- N-H: O=CC(CCc1ccccc1)C(=O)[N]CCl + hydrogen atom, [H] | 461.1
- C-H: O=CC(CCc1[c]cccc1)C(=O)NCCl + hydrogen atom, [H] | 469.9
- C-H: O=CC(CCc1c[c]ccc1)C(=O)NCCl + hydrogen atom, [H] | 471.5
- C-H: O=CC(CCc1cc[c]cc1)C(=O)NCCl + hydrogen atom, [H] | 473.3

## CN(C)c1ccc(Cl)cc1

- C-N: methyl radical, [CH3] + C[N]c1ccc(Cl)cc1 | 290.4
- C-H: [CH2]N(C)c1ccc(Cl)cc1 + hydrogen atom, [H] | 377.4
- C-N: C[N]C + Clc1cc[c]cc1 | 397.3
- C-Cl: CN(C)c1cc[c]cc1 + chlorine atom, [Cl] | 410.1
- C-H: CN(C)c1[c]cc(Cl)cc1 + hydrogen atom, [H] | 466.2
- C-H: CN(C)c1c[c]c(Cl)cc1 + hydrogen atom, [H] | 476.7